Computed enthalpies of isomers of C12H15Cl (isolated molecules, 298.15 K, ±2 kJ/mol):

isomer	relative enthalpy (kJ/mol)
C=C(C)[C@@H](Cl)Cc1ccc(C)cc1	0
C=C(C)C[C@@H](Cl)c1ccc(C)cc1	3
CC(C)C/C=C/c1cccc(Cl)c1	4
CC(C)c1cccc(/C=C/CCl)c1	5
C=C(C)[C@@H](Cl)CCc1ccccc1	6
C=CCC[C@@H](Cl)c1ccc(C)cc1	13
C=CCC[C@@H](Cl)Cc1ccccc1	17
Cc1ccc([C@@H](Cl)CC2CC2)cc1	39
Cl[C@@H](Cc1ccccc1)CC1CC1	42
ClCc1cccc(CC2CCC2)c1	43
Clc1ccc(CCC2CCC2)cc1	44